Bond dissociation enthalpies, calculated (isolated molecules, 298.15 K, some bonds left out, ±2 kJ/mol)

**CSc1cccc2cc(C(C)C)[nH]c12**

{"bond": "C-S", "radicals_formed": "methyl radical, [CH3] + CC(C)c1cc2cccc([S])c2[nH]1", "bond_dissociation_enthalpy_kj_per_mol": 262}
{"bond": "C-C", "radicals_formed": "C[CH]c1cc2cccc(SC)c2[nH]1 + methyl radical, [CH3]", "bond_dissociation_enthalpy_kj_per_mol": 311}
{"bond": "C-H", "radicals_formed": "CSc1cccc2cc([C](C)C)[nH]c12 + hydrogen atom, [H]", "bond_dissociation_enthalpy_kj_per_mol": 348}
{"bond": "C-S", "radicals_formed": "C[S] + CC(C)c1cc2ccc[c]c2[nH]1", "bond_dissociation_enthalpy_kj_per_mol": 371}
{"bond": "N-H", "radicals_formed": "CSc1cccc2c1[N]C(C(C)C)=C2 + hydrogen atom, [H]", "bond_dissociation_enthalpy_kj_per_mol": 383}
{"bond": "C-H", "radicals_formed": "[CH2]Sc1cccc2cc(C(C)C)[nH]c12 + hydrogen atom, [H]", "bond_dissociation_enthalpy_kj_per_mol": 392}
{"bond": "C-H", "radicals_formed": "[CH2]C(C)c1cc2cccc(SC)c2[nH]1 + hydrogen atom, [H]", "bond_dissociation_enthalpy_kj_per_mol": 425}
{"bond": "C-C", "radicals_formed": "CSc1cccc2c[c][nH]c12 + isopropyl radical, C[CH]C", "bond_dissociation_enthalpy_kj_per_mol": 456}
{"bond": "C-H", "radicals_formed": "CSc1c[c]cc2cc(C(C)C)[nH]c12 + hydrogen atom, [H]", "bond_dissociation_enthalpy_kj_per_mol": 472}
{"bond": "C-H", "radicals_formed": "CSc1cc[c]c2cc(C(C)C)[nH]c12 + hydrogen atom, [H]", "bond_dissociation_enthalpy_kj_per_mol": 473}
{"bond": "C-H", "radicals_formed": "CSc1[c]ccc2cc(C(C)C)[nH]c12 + hydrogen atom, [H]", "bond_dissociation_enthalpy_kj_per_mol": 476}
{"bond": "C-H", "radicals_formed": "CSc1cccc2[c]c(C(C)C)[nH]c12 + hydrogen atom, [H]", "bond_dissociation_enthalpy_kj_per_mol": 500}

**CSc1cccc2cc(C)[nH]c12**

{"bond": "C-S", "radicals_formed": "methyl radical, [CH3] + Cc1cc2cccc([S])c2[nH]1", "bond_dissociation_enthalpy_kj_per_mol": 263}
{"bond": "C-H", "radicals_formed": "[CH2]c1cc2cccc(SC)c2[nH]1 + hydrogen atom, [H]", "bond_dissociation_enthalpy_kj_per_mol": 364}
{"bond": "C-S", "radicals_formed": "C[S] + Cc1cc2ccc[c]c2[nH]1", "bond_dissociation_enthalpy_kj_per_mol": 372}
{"bond": "C-H", "radicals_formed": "[CH2]Sc1cccc2cc(C)[nH]c12 + hydrogen atom, [H]", "bond_dissociation_enthalpy_kj_per_mol": 392}
{"bond": "C-C", "radicals_formed": "CSc1cccc2c[c][nH]c12 + methyl radical, [CH3]", "bond_dissociation_enthalpy_kj_per_mol": 467}
{"bond": "C-H", "radicals_formed": "CSc1c[c]cc2cc(C)[nH]c12 + hydrogen atom, [H]", "bond_dissociation_enthalpy_kj_per_mol": 472}
{"bond": "C-H", "radicals_formed": "CSc1cc[c]c2cc(C)[nH]c12 + hydrogen atom, [H]", "bond_dissociation_enthalpy_kj_per_mol": 473}
{"bond": "C-H", "radicals_formed": "CSc1[c]ccc2cc(C)[nH]c12 + hydrogen atom, [H]", "bond_dissociation_enthalpy_kj_per_mol": 476}
{"bond": "C-H", "radicals_formed": "CSc1cccc2[c]c(C)[nH]c12 + hydrogen atom, [H]", "bond_dissociation_enthalpy_kj_per_mol": 501}

**CSc1cccc2cc(C=O)[nH]c12**

{"bond": "C-S", "radicals_formed": "methyl radical, [CH3] + O=Cc1cc2cccc([S])c2[nH]1", "bond_dissociation_enthalpy_kj_per_mol": 268}
{"bond": "C-S", "radicals_formed": "C[S] + O=Cc1cc2ccc[c]c2[nH]1", "bond_dissociation_enthalpy_kj_per_mol": 371}
{"bond": "C-H", "radicals_formed": "CSc1cccc2cc([C]=O)[nH]c12 + hydrogen atom, [H]", "bond_dissociation_enthalpy_kj_per_mol": 387}
{"bond": "N-H", "radicals_formed": "CSc1cccc2c1[N]C(C=O)=C2 + hydrogen atom, [H]", "bond_dissociation_enthalpy_kj_per_mol": 394}
{"bond": "C-H", "radicals_formed": "[CH2]Sc1cccc2cc(C=O)[nH]c12 + hydrogen atom, [H]", "bond_dissociation_enthalpy_kj_per_mol": 396}
{"bond": "C-C", "radicals_formed": "CSc1cccc2c[c][nH]c12 + formyl radical, [CH]=O", "bond_dissociation_enthalpy_kj_per_mol": 454}
{"bond": "C-H", "radicals_formed": "CSc1c[c]cc2cc(C=O)[nH]c12 + hydrogen atom, [H]", "bond_dissociation_enthalpy_kj_per_mol": 474}
{"bond": "C-H", "radicals_formed": "CSc1cc[c]c2cc(C=O)[nH]c12 + hydrogen atom, [H]", "bond_dissociation_enthalpy_kj_per_mol": 475}
{"bond": "C-H", "radicals_formed": "CSc1[c]ccc2cc(C=O)[nH]c12 + hydrogen atom, [H]", "bond_dissociation_enthalpy_kj_per_mol": 476}
{"bond": "C-H", "radicals_formed": "CSc1cccc2[c]c(C=O)[nH]c12 + hydrogen atom, [H]", "bond_dissociation_enthalpy_kj_per_mol": 502}

**CSc1cccc2cc(Cc3ccccc3)[nH]c12**

{"bond": "C-S", "radicals_formed": "methyl radical, [CH3] + [S]c1cccc2cc(Cc3ccccc3)[nH]c12", "bond_dissociation_enthalpy_kj_per_mol": 264}
{"bond": "C-H", "radicals_formed": "CSc1cccc2cc([CH]c3ccccc3)[nH]c12 + hydrogen atom, [H]", "bond_dissociation_enthalpy_kj_per_mol": 336}
{"bond": "C-C", "radicals_formed": "[CH2]c1cc2cccc(SC)c2[nH]1 + phenyl radical, [c]1ccccc1", "bond_dissociation_enthalpy_kj_per_mol": 371}
{"bond": "C-S", "radicals_formed": "C[S] + [c]1cccc2cc(Cc3ccccc3)[nH]c12", "bond_dissociation_enthalpy_kj_per_mol": 372}
{"bond": "N-H", "radicals_formed": "CSc1cccc2c1[N]C(Cc1ccccc1)=C2 + hydrogen atom, [H]", "bond_dissociation_enthalpy_kj_per_mol": 389}
{"bond": "C-H", "radicals_formed": "[CH2]Sc1cccc2cc(Cc3ccccc3)[nH]c12 + hydrogen atom, [H]", "bond_dissociation_enthalpy_kj_per_mol": 392}
{"bond": "C-C", "radicals_formed": "CSc1cccc2c[c][nH]c12 + benzyl radical, [CH2]c1ccccc1", "bond_dissociation_enthalpy_kj_per_mol": 417}
{"bond": "C-H", "radicals_formed": "CSc1cccc2cc(Cc3c[c]ccc3)[nH]c12 + hydrogen atom, [H]", "bond_dissociation_enthalpy_kj_per_mol": 471}
{"bond": "C-H", "radicals_formed": "CSc1cccc2cc(Cc3[c]cccc3)[nH]c12 + hydrogen atom, [H]", "bond_dissociation_enthalpy_kj_per_mol": 471}
{"bond": "C-H", "radicals_formed": "CSc1c[c]cc2cc(Cc3ccccc3)[nH]c12 + hydrogen atom, [H]", "bond_dissociation_enthalpy_kj_per_mol": 472}
{"bond": "C-H", "radicals_formed": "CSc1cccc2cc(Cc3cc[c]cc3)[nH]c12 + hydrogen atom, [H]", "bond_dissociation_enthalpy_kj_per_mol": 472}
{"bond": "C-H", "radicals_formed": "CSc1cc[c]c2cc(Cc3ccccc3)[nH]c12 + hydrogen atom, [H]", "bond_dissociation_enthalpy_kj_per_mol": 473}
{"bond": "C-H", "radicals_formed": "CSc1[c]ccc2cc(Cc3ccccc3)[nH]c12 + hydrogen atom, [H]", "bond_dissociation_enthalpy_kj_per_mol": 476}
{"bond": "C-H", "radicals_formed": "CSc1cccc2[c]c(Cc3ccccc3)[nH]c12 + hydrogen atom, [H]", "bond_dissociation_enthalpy_kj_per_mol": 501}